**Bond dissociation enthalpy by substituent (calculated, isolated molecules, 298.15 K, ±2 kJ/mol)**

| substituent | molecule | product | bond dissociation enthalpy (kJ/mol) |
| --- | --- | --- | --- |
| methylthio | CSC(Cc1ccc(N)cc1)OC(C)=O | CSC([O])Cc1ccc(N)cc1 + C[C]=O | 399.9 |
| propynyl | CC#CC(Cc1ccc(N)cc1)OC(C)=O | CC#CC([O])Cc1ccc(N)cc1 + C[C]=O | 421.8 |
| aminomethyl | CC(=O)OC(CN)Cc1ccc(N)cc1 | C[C]=O + NCC([O])Cc1ccc(N)cc1 | 416.9 |
| cyanomethyl | CC(=O)OC(CC#N)Cc1ccc(N)cc1 | C[C]=O + N#CCC([O])Cc1ccc(N)cc1 | 422.7 |
| ethynyl | C#CC(Cc1ccc(N)cc1)OC(C)=O | C#CC([O])Cc1ccc(N)cc1 + C[C]=O | 422.0 |
| H | CC(=O)OCCc1ccc(N)cc1 | C[C]=O + Nc1ccc(CC[O])cc1 | 418.9 |

| substituent | molecule | product | bond dissociation enthalpy (kJ/mol) |
| --- | --- | --- | --- |
| carbamoyl | CSCC(C)CC(N)=O | C[CH]CSC + [CH2]C(N)=O | 356.0 |
| chloro | CSCC(C)CCl | C[CH]CSC + [CH2]Cl | 361.0 |
| hydroxy | CSCC(C)CO | C[CH]CSC + [CH2]O | 356.9 |
| benzyl | CSCC(C)CCc1ccccc1 | C[CH]CSC + [CH2]Cc1ccccc1 | 368.0 |
| mercapto | CSCC(C)CS | C[CH]CSC + [CH2]S | 341.3 |
| acetoxy | CSCC(C)COC(C)=O | C[CH]CSC + [CH2]OC(C)=O | 364.1 |
| H | CSCC(C)C | C[CH]CSC + [CH3] | 364.3 |
| bromo | CSCC(C)CBr | C[CH]CSC + [CH2]Br | 367.7 |
| methylsulfonyl | CSCC(C)CS(C)(=O)=O | C[CH]CSC + [CH2]S(C)(=O)=O | 381.2 |
| dimethylamino | CSCC(C)CN(C)C | C[CH]CSC + [CH2]N(C)C | 329.6 |
| hydroxymethyl | CSCC(C)CCO | C[CH]CSC + [CH2]CO | 366.3 |
| methylthio | CSCC(C)CSC | [CH2]SC + C[CH]CSC | 332.6 |
| amino | CSCC(C)CN | C[CH]CSC + [CH2]N | 333.6 |
| isopropyl | CSCC(C)CC(C)C | C[CH]CSC + [CH2]C(C)C | 360.3 |
| trifluoromethyl | CSCC(C)CC(F)(F)F | C[CH]CSC + [CH2]C(F)(F)F | 372.5 |
| fluoro | CSCC(C)CF | C[CH]CSC + [CH2]F | 374.0 |
| cyclopropyl | CSCC(C)CC1CC1 | C[CH]CSC + [CH2]C1CC1 | 350.8 |
| methyl | CCC(C)CSC | [CH2]C + C[CH]CSC | 358.1 |
| cyano | CSCC(C)CC#N | C[CH]CSC + [CH2]C#N | 341.8 |
| carboxy | CSCC(C)CC(=O)O | C[CH]CSC + [CH2]C(=O)O | 352.5 |
| aminomethyl | CSCC(C)CCN | C[CH]CSC + [CH2]CN | 360.8 |
| methoxy | COCC(C)CSC | [CH2]OC + C[CH]CSC | 352.9 |
| vinyl | C=CCC(C)CSC | [CH2]C=C + C[CH]CSC | 302.5 |
| phenyl | CSCC(C)Cc1ccccc1 | C[CH]CSC + [CH2]c1ccccc1 | 315.0 |
| ethynyl | C#CCC(C)CSC | C#C[CH2] + C[CH]CSC | 321.0 |
| methoxycarbonyl | COC(=O)CC(C)CSC | [CH2]C(=O)OC + C[CH]CSC | 351.5 |
| acetyl | CSCC(C)CC(C)=O | C[CH]CSC + [CH2]C(C)=O | 347.9 |
| formyl | CSCC(C)CC=O | C[CH]CSC + [CH2]C=O | 338.0 |
| ethyl | CCCC(C)CSC | [CH2]CC + C[CH]CSC | 359.6 |
| acetamido | CSCC(C)CNC(C)=O | C[CH]CSC + [CH2]NC(C)=O | 342.6 |
| nitro | CSCC(C)C[N+](=O)[O-] | C[CH]CSC + [CH2][N+](=O)[O-] | 371.4 |
| tert-butyl | CSCC(C)CC(C)(C)C | C[CH]CSC + [CH2]C(C)(C)C | 355.8 |

| substituent | molecule | product | bond dissociation enthalpy (kJ/mol) |
| --- | --- | --- | --- |
| ethyl | CCCCc1cccc(C)c1 | CCC[CH]c1cccc(C)c1 + [H] | 368.5 |
| cyclopropyl | Cc1cccc(CCC2CC2)c1 | Cc1cccc([CH]CC2CC2)c1 + [H] | 368.8 |
| fluoro | Cc1cccc(CCF)c1 | Cc1cccc([CH]CF)c1 + [H] | 374.9 |
| cyano | Cc1cccc(CCC#N)c1 | Cc1cccc([CH]CC#N)c1 + [H] | 373.5 |
| tert-butyl | Cc1cccc(CCC(C)(C)C)c1 | Cc1cccc([CH]CC(C)(C)C)c1 + [H] | 363.3 |
| bromo | Cc1cccc(CCBr)c1 | Cc1cccc([CH]CBr)c1 + [H] | 362.8 |
| acetamido | CC(=O)NCCc1cccc(C)c1 | CC(=O)NC[CH]c1cccc(C)c1 + [H] | 378.8 |
| phenyl | Cc1cccc(CCc2ccccc2)c1 | Cc1cccc([CH]Cc2ccccc2)c1 + [H] | 373.6 |
| formyl | Cc1cccc(CCC=O)c1 | Cc1cccc([CH]CC=O)c1 + [H] | 368.1 |
| acetyl | CC(=O)CCc1cccc(C)c1 | CC(=O)C[CH]c1cccc(C)c1 + [H] | 368.6 |
| carboxy | Cc1cccc(CCC(=O)O)c1 | Cc1cccc([CH]CC(=O)O)c1 + [H] | 369.5 |
| ethynyl | C#CCCc1cccc(C)c1 | C#CC[CH]c1cccc(C)c1 + [H] | 371.8 |
| mercapto | Cc1cccc(CCS)c1 | Cc1cccc([CH]CS)c1 + [H] | 367.2 |
| chloro | Cc1cccc(CCCl)c1 | Cc1cccc([CH]CCl)c1 + [H] | 369.1 |
| methylthio | CSCCc1cccc(C)c1 | CSC[CH]c1cccc(C)c1 + [H] | 367.7 |
| amino | Cc1cccc(CCN)c1 | Cc1cccc([CH]CN)c1 + [H] | 373.1 |
| nitro | Cc1cccc(CC[N+](=O)[O-])c1 | Cc1cccc([CH]C[N+](=O)[O-])c1 + [H] | 372.8 |
| hydroxymethyl | Cc1cccc(CCCO)c1 | Cc1cccc([CH]CCO)c1 + [H] | 368.6 |
| H | CCc1cccc(C)c1 | C[CH]c1cccc(C)c1 + [H] | 365.4 |
| vinyl | C=CCCc1cccc(C)c1 | C=CC[CH]c1cccc(C)c1 + [H] | 368.1 |
| methylsulfonyl | Cc1cccc(CCS(C)(=O)=O)c1 | Cc1cccc([CH]CS(C)(=O)=O)c1 + [H] | 367.1 |
| dimethylamino | Cc1cccc(CCN(C)C)c1 | Cc1cccc([CH]CN(C)C)c1 + [H] | 367.8 |
| methoxy | COCCc1cccc(C)c1 | COC[CH]c1cccc(C)c1 + [H] | 372.8 |
| methoxycarbonyl | COC(=O)CCc1cccc(C)c1 | COC(=O)C[CH]c1cccc(C)c1 + [H] | 372.5 |
| isopropyl | Cc1cccc(CCC(C)C)c1 | Cc1cccc([CH]CC(C)C)c1 + [H] | 365.7 |
| methyl | CCCc1cccc(C)c1 | CC[CH]c1cccc(C)c1 + [H] | 368.6 |
| carbamoyl | Cc1cccc(CCC(N)=O)c1 | Cc1cccc([CH]CC(N)=O)c1 + [H] | 367.6 |
| benzyl | Cc1cccc(CCCc2ccccc2)c1 | Cc1cccc([CH]CCc2ccccc2)c1 + [H] | 369.6 |
| hydroxy | Cc1cccc(CCO)c1 | Cc1cccc([CH]CO)c1 + [H] | 376.8 |
| aminomethyl | Cc1cccc(CCCN)c1 | Cc1cccc([CH]CCN)c1 + [H] | 367.7 |
| trifluoromethyl | Cc1cccc(CCC(F)(F)F)c1 | Cc1cccc([CH]CC(F)(F)F)c1 + [H] | 371.9 |